# Computed torsional energies of CN(C)/C=C/[S@@](C)=O (isolated molecules, the rest relaxed at each angle, atoms numbered as in the SMILES, hydrogens last, from a machine-learned potential, ±0.1 kcal/mol)

C4-C5-S6-C7 angle (degrees): energy (kcal/mol)
-150: 1.6
-120: 0.0
-90: 1.3
-60: 3.4
-30: 4.2
0: 4.0
30: 4.7
60: 4.7
90: 2.1
120: 0.3
150: 0.7
180: 2.8